# Reaction thermochemistry, computed (isolated molecules, 298.15 K, ±3 kJ/mol)

reaction,type,reaction enthalpy (kJ/mol),Gibbs energy of reaction (kJ/mol),log10 K
CC(C)(C)C(COC(F)(F)F)=NO + ClCl = CC(C)(CCl)C(COC(F)(F)F)=NO + Cl,chlorination of a saturated carbon,-118.6,-115.1,20.2
CC(C)(C)C(COC(F)(F)F)=NO + C = CC(C)(C)C=NO + CCOC(F)(F)F,exchange of groups with methane,3.6,-10.7,1.9
CC(C)(C)C(COC(F)(F)F)=NO + [H][H] = CC(C)(C)C(COC(F)(F)F)NO,hydrogenation of the C=N bond,-58.8,-22.7,4.0
CC(C)(C)C(COC(F)(F)F)=NO + C = CC(=NO)C(C)(C)C + COC(F)(F)F,exchange of groups with methane,0.6,-12.8,2.2
C=CC(=N)CC(=C)C + Br = C=C(C)CC(=N)C(C)Br,addition of hydrogen bromide to the C=C bond,-72.4,-27.0,4.7
C=CC(=N)CC(=C)C + Cl = C=CC(=N)CC(C)CCl,addition of hydrogen chloride to the C=C bond,-56.9,-10.6,1.9
C=CC(=N)CC(=C)C + [H][H] = C=CC(=N)CC(C)C,hydrogenation of the C=C bond,-116.7,-79.2,13.9
C=CC(=N)CC(=C)C + BrBr = C=CC(=N)CC(C)(Br)CBr,addition of bromine to the C=C bond,-114.7,-63.5,11.1
CCc1csc(C(N)=O)n1 + ClCl = CC(Cl)c1csc(C(N)=O)n1 + Cl,chlorination of a saturated carbon,-122.9,-118.9,20.8
CCc1csc(C(N)=O)n1 + ClCl = CCc1nc(C(N)=O)sc1Cl + Cl,chlorination of the aromatic ring,-104.6,-102.8,18.0
CCc1csc(C(N)=O)n1 + C = CCc1csc(C)n1 + NC=O,exchange of groups with methane,39.6,26.9,-4.7
CCc1csc(C(N)=O)n1 + O = CCc1csc(C(=O)O)n1 + N,hydrolysis of the C(=O)-N bond,19.2,21.2,-3.7
CC(C)c1ccc(Cl)cn1 + O[N+](=O)[O-] = CC(C)c1ncc(Cl)cc1[N+](=O)[O-] + O,nitration of the aromatic ring with nitric acid,-102.9,-96.4,16.9
CC(C)c1ccc(Cl)cn1 + ClCl = CC(CCl)c1ccc(Cl)cn1 + Cl,chlorination of a saturated carbon,-122.0,-119.1,20.9
CC(C)c1ccc(Cl)cn1 + O[N+](=O)[O-] = CC(C)c1cc([N+](=O)[O-])c(Cl)cn1 + O,nitration of the aromatic ring with nitric acid,-92.8,-87.1,15.3
CC(C)c1ccc(Cl)cn1 + ClCl = CC(C)c1cc(Cl)c(Cl)cn1 + Cl,chlorination of the aromatic ring,-115.7,-112.9,19.8
CC(C)c1cnccc1C=O + CO = COC(O)c1ccncc1C(C)C,addition of methanol to the carbonyl group,-43.4,9.2,-1.6
CC(C)c1cnccc1C=O + O[N+](=O)[O-] = CC(C)c1cncc([N+](=O)[O-])c1C=O + O,nitration of the aromatic ring with nitric acid,-98.5,-92.6,16.2
CC(C)c1cnccc1C=O + O[N+](=O)[O-] = CC(C)c1cnc([N+](=O)[O-])cc1C=O + O,nitration of the aromatic ring with nitric acid,-117.7,-112.3,19.7
CC(C)c1cnccc1C=O + C = CC + CCc1cnccc1C=O,exchange of groups with methane,10.7,5.8,-1.0
N#CC1CC(Cl)OC1=O = N#CC1C=COC1=O + Cl,loss of hydrogen chloride,69.0,23.6,-4.1
N#CC1CC(Cl)OC1=O + ClCl = N#CC1(Cl)CC(Cl)OC1=O + Cl,chlorination of a saturated carbon,-82.3,-79.6,14.0
N#CC1CC(Cl)OC1=O + ClCl = N#CC1CC(Cl)(Cl)OC1=O + Cl,chlorination of a saturated carbon,-103.8,-100.9,17.7
N#CC1CC(Cl)OC1=O + O = N#CC1CC(O)OC1=O + Cl,exchange of chlorine for hydroxyl,-12.3,-9.8,1.7
COc1ccc2nc(OC)[nH]c2c1 + O[N+](=O)[O-] = COc1cc([N+](=O)[O-])c2nc(OC)[nH]c2c1 + O,nitration of the aromatic ring with nitric acid,-114.6,-108.7,19.0
COc1ccc2nc(OC)[nH]c2c1 + ClCl = COc1nc2cc(Cl)c(OC)cc2[nH]1 + Cl,chlorination of the aromatic ring,-113.8,-111.6,19.6
COc1ccc2nc(OC)[nH]c2c1 + ClCl = COc1ccc2nc(OCCl)[nH]c2c1 + Cl,chlorination of a saturated carbon,-119.3,-115.5,20.2
COc1ccc2nc(OC)[nH]c2c1 + O[N+](=O)[O-] = COc1nc2ccc(OC)c([N+](=O)[O-])c2[nH]1 + O,nitration of the aromatic ring with nitric acid,-116.3,-108.8,19.1
COC(=O)c1cc2cccc(S)c2[nH]1 + O[N+](=O)[O-] = COC(=O)c1cc2c([N+](=O)[O-])ccc(S)c2[nH]1 + O,nitration of the aromatic ring with nitric acid,-125.0,-118.9,20.8
COC(=O)c1cc2cccc(S)c2[nH]1 + C = COC=O + Cc1cc2cccc(S)c2[nH]1,exchange of groups with methane,41.5,31.6,-5.5
COC(=O)c1cc2cccc(S)c2[nH]1 + ClCl = O=C(OCCl)c1cc2cccc(S)c2[nH]1 + Cl,chlorination of a saturated carbon,-116.9,-112.6,19.7
COC(=O)c1cc2cccc(S)c2[nH]1 + ClCl = COC(=O)c1cc2cc(Cl)cc(S)c2[nH]1 + Cl,chlorination of the aromatic ring,-119.8,-118.0,20.7